Effects of one substituent, computed (isolated molecules, 298.15 K, from a machine-learned potential, ±0.02 eV)

**Deprotonation enthalpy**

substituent: molecule | product | deprotonation enthalpy (eV)
acetoxy: CC(=O)OCNC(=O)CC1CC1 | CC(=O)OC[N-]C(=O)CC1CC1 | 15.311
4-aminophenyl: Nc1ccc(CNC(=O)CC2CC2)cc1 | Nc1ccc(C[N-]C(=O)CC2CC2)cc1 | 15.473
methylsulfonyl: CS(=O)(=O)CNC(=O)CC1CC1 | CS(=O)(=O)C[N-]C(=O)CC1CC1 | 14.826
phenyl: O=C(CC1CC1)NCc1ccccc1 | O=C(CC1CC1)[N-]Cc1ccccc1 | 15.362
methoxy: COCNC(=O)CC1CC1 | COC[N-]C(=O)CC1CC1 | 15.425
benzyl: O=C(CC1CC1)NCCc1ccccc1 | O=C(CC1CC1)[N-]CCc1ccccc1 | 15.449
mercapto: O=C(CC1CC1)NCS | O=C(CC1CC1)[N-]CS | 15.242
carbamoyl: NC(=O)CNC(=O)CC1CC1 | NC(=O)C[N-]C(=O)CC1CC1 | 15.007
formyl: O=CCNC(=O)CC1CC1 | O=CC[N-]C(=O)CC1CC1 | 15.182
vinyl: C=CCNC(=O)CC1CC1 | C=CC[N-]C(=O)CC1CC1 | 15.472
cyclopropyl: O=C(CC1CC1)NCC1CC1 | O=C(CC1CC1)[N-]CC1CC1 | 15.512
hydroxymethyl: O=C(CC1CC1)NCCO | O=C(CC1CC1)[N-]CCO | 15.205

**Proton affinity**

substituent: molecule | product | proton affinity (eV)
H: CC(=O)OC(C)CS(C)(=O)=O | CC(=[OH+])OC(C)CS(C)(=O)=O | 9.058
ethyl: CCCC(=O)OC(C)CS(C)(=O)=O | CCCC(=[OH+])OC(C)CS(C)(=O)=O | 9.131
propargyl: C#CCCC(=O)OC(C)CS(C)(=O)=O | C#CCCC(=[OH+])OC(C)CS(C)(=O)=O | 9.166
4-fluorophenyl: CC(CS(C)(=O)=O)OC(=O)Cc1ccc(F)cc1 | CC(CS(C)(=O)=O)OC(=[OH+])Cc1ccc(F)cc1 | 9.080
methoxymethyl: COCCC(=O)OC(C)CS(C)(=O)=O | COCCC(=[OH+])OC(C)CS(C)(=O)=O | 9.460
trimethylsilyl: CC(CS(C)(=O)=O)OC(=O)C[Si](C)(C)C | CC(CS(C)(=O)=O)OC(=[OH+])C[Si](C)(C)C | 9.364
cyclobutyl: CC(CS(C)(=O)=O)OC(=O)CC1CCC1 | CC(CS(C)(=O)=O)OC(=[OH+])CC1CCC1 | 9.199